Electron affinities of radicals, calculated (isolated molecules, 298.15 K, ±0.02 eV)

radical: anion; electron affinity (eV)
- [C]#CCSCC(=O)OC: [C-]#CCSCC(=O)OC; 3.339
- C#CCS[CH]C(=O)OC: C#CCS[CH-]C(=O)OC; 1.981